Geometry and vibrations (computed, isolated molecules, Å, at the energy minimum):

CSC[C@H](O)[C@H](O)C(=O)O, C5H10O4S:

Frequencies (harmonic, cm-1): 12, 68, 75, 108, 174, 203, 209, 261, 330, 336, 380, 410, 494, 557, 565, 586, 622, 727, 742, 753, 840, 867, 938, 963, 982, 1000, 1067, 1123, 1155, 1207, 1243, 1260, 1287, 1314, 1330, 1362, 1387, 1419, 1442, 1466, 1476, 1480, 1492, 1825, 2976, 3050, 3069, 3080, 3141, 3145, 3153, 3521, 3651, 3703
Zero-point energy: 100.1 kcal/mol
Entropy at 298.15 K (vibrations below 60 cm^-1 counted as 60): 439.1 J/(mol K)
Rotational constants (GHz): 2.473, 0.598, 0.530

20
C5H10O4S
C 2.2534 -0.1719 -2.5627
S 0.6869 -0.5842 -1.7718
C 0.5122 0.8492 -0.6665
C 0.0242 0.4030 0.7026
O 0.8848 -0.5937 1.2499
C -1.4111 -0.1285 0.6488
O -2.2426 0.8246 0.0522
C -1.9568 -0.4758 2.0329
O -3.0547 -0.1088 2.3636
O -1.1798 -1.2098 2.8210
H 2.1575 0.7418 -3.1432
H 3.0442 -0.0677 -1.8237
H 2.4928 -0.9943 -3.2319
H -0.1830 1.5712 -1.0864
H 1.4953 1.3055 -0.5599
H 0.0590 1.2565 1.3809
H 1.1459 -1.1557 0.5035
H -1.4042 -1.0611 0.0661
H -3.0266 0.8708 0.6182
H -0.2972 -1.2712 2.4065

CSC[C@H](O)[C@@H](O)C(=O)O, C5H10O4S:

Frequencies (harmonic, cm-1): 40, 68, 90, 110, 141, 183, 210, 270, 283, 320, 385, 467, 479, 496, 518, 561, 640, 733, 759, 782, 811, 852, 890, 973, 982, 1024, 1060, 1116, 1155, 1202, 1252, 1260, 1277, 1298, 1348, 1364, 1397, 1427, 1435, 1475, 1481, 1483, 1492, 1827, 3011, 3041, 3049, 3053, 3125, 3142, 3153, 3544, 3714, 3725
Zero-point energy: 100.0 kcal/mol
Entropy at 298.15 K (vibrations below 60 cm^-1 counted as 60): 441.7 J/(mol K)
Rotational constants (GHz): 1.841, 0.626, 0.611

20
C5H10O4S
C -2.2199 -0.4207 -2.3936
S -2.2601 0.2687 -0.7307
C -0.6988 -0.3926 -0.0932
C -0.1830 0.5393 0.9893
O 0.0796 1.8425 0.4714
C 1.1288 0.0522 1.6038
O 0.8991 -1.1336 2.3068
C 2.2181 -0.1729 0.5585
O 2.8402 -1.2026 0.5254
O 2.4455 0.8287 -0.2871
H -1.3481 -0.0648 -2.9372
H -2.2194 -1.5071 -2.3553
H -3.1212 -0.0835 -2.8989
H 0.0156 -0.4366 -0.9177
H -0.8380 -1.3903 0.3175
H -0.9138 0.6011 1.7998
H -0.6601 2.0682 -0.1078
H 1.4852 0.8432 2.2740
H 1.6007 -1.7395 2.0304
H 1.7494 1.5004 -0.1556

CSC[C@H](O)[C@H](O)C(F)(F)F, C5H9F3O2S:

Frequencies (harmonic, cm-1): 36, 56, 68, 104, 116, 172, 227, 241, 248, 298, 312, 339, 371, 439, 468, 496, 528, 579, 600, 695, 727, 779, 847, 878, 962, 978, 1042, 1058, 1122, 1140, 1165, 1210, 1231, 1251, 1269, 1305, 1330, 1363, 1382, 1387, 1409, 1454, 1478, 1486, 1492, 3022, 3042, 3049, 3062, 3131, 3140, 3150, 3733, 3840
Zero-point energy: 93.4 kcal/mol
Entropy at 298.15 K (vibrations below 60 cm^-1 counted as 60): 464.6 J/(mol K)
Rotational constants (GHz): 1.971, 0.465, 0.441

20
C5H9F3O2S
C -0.3196 -2.5866 -1.7385
S 0.2928 -2.7219 -0.0488
C -0.3835 -1.2002 0.6480
C 0.3558 0.0345 0.1474
O 1.7378 -0.0557 0.4002
C -0.1531 1.2772 0.8616
O -1.5357 1.3509 0.6079
C 0.5242 2.5555 0.3724
F -0.1749 3.6204 0.8178
F 0.5561 2.6398 -0.9566
F 1.7618 2.6829 0.8297
H -1.4052 -2.5195 -1.7411
H -0.0176 -3.4949 -2.2535
H 0.1074 -1.7316 -2.2561
H -1.4466 -1.1342 0.4270
H -0.2544 -1.2895 1.7276
H 0.1598 0.1663 -0.9218
H 2.0020 -0.9482 0.1440
H 0.0700 1.1980 1.9302
H -1.8771 2.1567 1.0026